**Conformers of C1CC[C@@]23CCCS[C@H]2CCS[C@H]3C1, calculated (isolated molecules, atoms numbered as in the SMILES, hydrogens last, ±0.1 kcal/mol)**

{"conformer": "1", "shape": "C5 on C4 axial; C9 on C4 equatorial; S12 on C13 axial; C3 on C4 axial; C13 on C4 equatorial; C10 on C9 equatorial; C3 on C4 axial; C5 on C4 equatorial; S8 on C9 equatorial; C14 on C13 equatorial", "delta_e_kcal_per_mol": 0.00}
{"conformer": "2", "shape": "differs in other angles", "delta_e_kcal_per_mol": 7.68}